Reaction enthalpies from bond strengths, computed (gas phase, 298.15 K, bond dissociation enthalpies in kJ/mol, from a machine-learned potential, ±2 kJ/mol)

C=CC=CC1CO1 + OO → O + C=CC(O)=CC1CO1: ΔH -297.4 kJ/mol
  broken: H-C in C=CC=CC1CO1 430.2, O-O in OO 209.5
  formed: H-O in O 496.4, C-O in C=CC(O)=CC1CO1 440.7

c1csc(C2CC2)n1 + [H][H] → C1CC1 + c1cscn1: ΔH -6.7 kJ/mol
  broken: C-C in c1csc(C2CC2)n1 479.8, H-H in [H][H] 435.4
  formed: C-H in C1CC1 454.7, C-H in c1cscn1 467.2

O=CNc1cccnc1 + [H][H] → NC=O + c1ccncc1: ΔH -45.9 kJ/mol
  broken: N-C in O=CNc1cccnc1 466.4, H-H in [H][H] 435.4
  formed: N-H in NC=O 474.4, C-H in c1ccncc1 473.3